# Computed conformers (gas phase, atoms numbered as in the SMILES, hydrogens last, from a machine-learned potential, ±0.1 kcal/mol)

## OCN1CCN(F)CC1

conformer  shape                                                                          ΔE (kcal/mol)
1          H10-O1-C2-N3 -55°; O1-C2-N3-C4 169°; C2 on N3 equatorial; F7 on N6 equatorial  0.00
2          H10-O1-C2-N3 56°; O1-C2-N3-C4 68°; C2 on N3 equatorial; F7 on N6 axial         0.77
3          H10-O1-C2-N3 74°; O1-C2-N3-C4 -67°; C2 on N3 equatorial; F7 on N6 axial        0.91
4          H10-O1-C2-N3 156°; O1-C2-N3-C4 168°; C2 on N3 equatorial; F7 on N6 equatorial  2.84
5          H10-O1-C2-N3 151°; O1-C2-N3-C4 168°; C2 on N3 equatorial; F7 on N6 axial       3.54

## CN[C@@H](C[C@@H](Cc1ccco1)C(F)F)[C@@H]1CCN[C@@](C=O)(OC)C1

conformer  shape                                                                                                                                                     ΔE (kcal/mol)
1          C1-N2-C3-C4 140°; N2-C3-C4-C5 -45°; C3-C4-C5-C6 -178°; C4-C5-C6-C7 -58°; C5-C6-C7-C8 119°; C3 on C15 equatorial; C20 on C19 equatorial; O22 on C19 axial  0.00
2          C1-N2-C3-C4 148°; N2-C3-C4-C5 -59°; C3-C4-C5-C6 100°; C4-C5-C6-C7 -166°; C5-C6-C7-C8 102°; hydrogen bond N18-H···O21 2.18 Å                               0.55
3          C1-N2-C3-C4 -61°; N2-C3-C4-C5 -135°; C3-C4-C5-C6 75°; C4-C5-C6-C7 -171°; C5-C6-C7-C8 -115°                                                                0.60
4          C1-N2-C3-C4 79°; N2-C3-C4-C5 -173°; C3-C4-C5-C6 69°; C4-C5-C6-C7 -77°; C5-C6-C7-C8 -55°                                                                   0.65
5          C1-N2-C3-C4 107°; N2-C3-C4-C5 -62°; C3-C4-C5-C6 157°; C4-C5-C6-C7 -179°; C5-C6-C7-C8 -119°                                                                0.88

## C[C@@H](O)c1ccc(C#N)cc1

conformer  shape                                 ΔE (kcal/mol)
1          C1-C2-O3-H16 -178°; C1-C2-C4-C5 -82°  0.00
2          C1-C2-O3-H16 -54°; C1-C2-C4-C5 76°    0.67